**Computed heats of reaction (gas phase, 298.15 K, ±0.7 kcal/mol)**

| reaction | type | reaction enthalpy (kcal/mol) |
| --- | --- | --- |
| CN=C(C)C(NC=NO)c1nnsn1 + O = CC(=O)C(NC=NO)c1nnsn1 + CN | reverse of the imine formation with methylamine | 2.2 |
| CC(=O)C(NCNO)c1nnsn1 = CC(=O)C(NC=NO)c1nnsn1 + [H][H] | reverse of the hydrogenation of the C=N bond | 11.9 |
| COC(C)(O)C(NC=NO)c1nnsn1 = CC(=O)C(NC=NO)c1nnsn1 + CO | reverse of the addition of methanol to the carbonyl group | 9.9 |
| CC + O=CC(NC=NO)c1nnsn1 = CC(=O)C(NC=NO)c1nnsn1 + C | reverse of the exchange of groups with methane | -11.5 |
| CC(O)C(NC=NO)c1nnsn1 = CC(=O)C(NC=NO)c1nnsn1 + [H][H] | reverse of the hydrogenation of the C=O bond | 15.4 |
| CC(=O)C(Cl)(NC=NO)c1nnsn1 + Cl = CC(=O)C(NC=NO)c1nnsn1 + ClCl | reverse of the chlorination of a saturated carbon | 25.5 |
| CC(O)(C#N)C(NC=NO)c1nnsn1 = CC(=O)C(NC=NO)c1nnsn1 + C#N | reverse of the addition of hydrogen cyanide to the carbonyl group | 12.7 |
| C#CC + CBS(C)=O = C#CCBS(C)=O + C | reverse of the exchange of groups with methane | -0.4 |
| C=CCBS(C)=O = C#CCBS(C)=O + [H][H] | reverse of the hydrogenation of the C#C bond to C=C | 42.5 |
| C#C + CCBS(C)=O = C#CCBS(C)=O + C | reverse of the exchange of groups with methane | -8.4 |
| C#CCBS(=O)CCl + Cl = C#CCBS(C)=O + ClCl | reverse of the chlorination of a saturated carbon | 24.2 |
| ClCC#CCO[SiH2]Cl + Cl = CC#CCO[SiH2]Cl + ClCl | reverse of the chlorination of a saturated carbon | 23.4 |
| C#CCO[SiH2]Cl + CC = CC#CCO[SiH2]Cl + C | reverse of the exchange of groups with methane | -7.8 |
| CC=CCO[SiH2]Cl = CC#CCO[SiH2]Cl + [H][H] | reverse of the hydrogenation of the C#C bond to C=C | 40.9 |
| CC#CC(Cl)O[SiH2]Cl + Cl = CC#CCO[SiH2]Cl + ClCl | reverse of the chlorination of a saturated carbon | 28.6 |
| CC(=O)OCO + CS(=O)(=O)C(N)C(=O)O = CC(=O)OCOC(=O)C(N)S(C)(=O)=O + O | reverse of the hydrolysis of the C(=O)-O bond | -0.3 |
| CC(=O)O + CS(=O)(=O)C(N)C(=O)OCO = CC(=O)OCOC(=O)C(N)S(C)(=O)=O + O | reverse of the hydrolysis of the C(=O)-O bond | -0.1 |
| CC + CS(=O)(=O)C(N)C(=O)OCOC=O = CC(=O)OCOC(=O)C(N)S(C)(=O)=O + C | reverse of the exchange of groups with methane | -13.8 |
| CS(=O)(=O)C(N)C(=O)OCOC(=O)CCl + Cl = CC(=O)OCOC(=O)C(N)S(C)(=O)=O + ClCl | reverse of the chlorination of a saturated carbon | 19.0 |
| CC(=O)OCOC(C)=O + CS(=O)(=O)CN = CC(=O)OCOC(=O)C(N)S(C)(=O)=O + C | reverse of the exchange of groups with methane | -2.5 |
| CC(=O)OCOC(=O)C(N)S(=O)(=O)CCl + Cl = CC(=O)OCOC(=O)C(N)S(C)(=O)=O + ClCl | reverse of the chlorination of a saturated carbon | 16.1 |
| OCNCC(Cl)c1ccccc1 + Cl = OCNCCc1ccccc1 + ClCl | reverse of the chlorination of a saturated carbon | 30.1 |
| CCc1ccccc1 + CNCO = OCNCCc1ccccc1 + C | reverse of the exchange of groups with methane | -5.4 |
| O=[N+]([O-])c1ccc(CCNCO)cc1 + O = OCNCCc1ccccc1 + O[N+](=O)[O-] | reverse of the nitration of the aromatic ring with nitric acid | 30.5 |
| CCNCO + Cc1ccccc1 = OCNCCc1ccccc1 + C | reverse of the exchange of groups with methane | -3.6 |
| OCNCCc1ccccc1Cl + Cl = OCNCCc1ccccc1 + ClCl | reverse of the chlorination of the aromatic ring | 29.7 |
| O=[N+]([O-])c1ccccc1CCNCO + O = OCNCCc1ccccc1 + O[N+](=O)[O-] | reverse of the nitration of the aromatic ring with nitric acid | 29.1 |
| OCNCCc1cccc(Cl)c1 + Cl = OCNCCc1ccccc1 + ClCl | reverse of the chlorination of the aromatic ring | 29.4 |
| O=CNCCc1ccccc1 + [H][H] = OCNCCc1ccccc1 | reverse of the loss of hydrogen from the alcohol | -0.5 |
| OB(O)N1CCCCCC1Cl + Cl = OB(O)N1CCCCCC1 + ClCl | reverse of the chlorination of a saturated carbon | 36.6 |
| OB(O)N1CCCCC(Cl)C1 + Cl = OB(O)N1CCCCCC1 + ClCl | reverse of the chlorination of a saturated carbon | 29.4 |